A relaxed molecule, calculated positions (Å). Atoms in the order of the SMILES, hydrogens last

## CO/C=C\CF

Double bond: C3=C4

C3=C4 Z: O2 and C5 on the same side

| atom | x (Å) | y (Å) | z (Å) |
| --- | --- | --- | --- |
| C1 | 0.753 | 0.249 | 2.126 |
| O2 | 0.566 | 0.394 | 0.728 |
| C3 | -0.650 | -0.019 | 0.290 |
| C4 | -0.916 | -0.218 | -1.001 |
| C5 | 0.088 | -0.060 | -2.084 |
| F6 | 0.152 | -1.231 | -2.841 |
| H7 | 1.719 | 0.685 | 2.359 |
| H8 | 0.751 | -0.803 | 2.412 |
| H9 | -0.025 | 0.778 | 2.678 |
| H10 | -1.407 | -0.147 | 1.055 |
| H11 | -1.922 | -0.503 | -1.273 |
| H12 | -0.185 | 0.740 | -2.773 |
| H13 | 1.077 | 0.133 | -1.678 |